Tautomeric equilibria, calculated (gas phase, 298.15 K, ±0.4 kcal/mol):

tautomer A           tautomer B         ΔH (A to B) (kcal/mol)  ΔG (A to B) (kcal/mol)  B at equilibrium (%)
C=C(C)C1NC(O)C1=N    C=C(C)C1NC(=O)C1N  -24.0                   -24.1                   >99
C=C(C)C1=C(N)C(O)N1  C=C(C)C1NC(=O)C1N  -24.7                   -24.4                   >99
C=C(C)C1NC(O)=C1N    C=C(C)C1NC(=O)C1N  -29.8                   -29.4                   >99
C=C(C)C1N=C(O)C1N    C=C(C)C1NC(=O)C1N  -15.8                   -16.1                   >99
C=CC1C(O)=NC1C#N     C=CC1C(=O)NC1C#N   -14.1                   -14.4                   >99
C=CC1=C(O)NC1C#N     C=CC1C(=O)NC1C#N   -23.8                   -24.0                   >99
C=CC1C=C(O)N1        C=CC1CC(=O)N1      -31.9                   -32.2                   >99
C=CC1CC(O)=N1        C=CC1CC(=O)N1      -15.6                   -16.2                   >99
C=CCC1CC(O)=N1       C=CCC1CC(=O)N1     -15.5                   -15.8                   >99
C=CCC1C=C(O)N1       C=CCC1CC(=O)N1     -31.8                   -31.9                   >99
C=CCC1=C(N)C(O)N1    C=CCC1NC(=O)C1N    -29.2                   -28.9                   >99
C=CCC1NC(O)=C1N      C=CCC1NC(=O)C1N    -30.9                   -31.0                   >99
C=CCC1NC(O)C1=N      C=CCC1NC(=O)C1N    -22.7                   -23.2                   >99
C=CCC1N=C(O)C1N      C=CCC1NC(=O)C1N    -16.0                   -16.4                   >99
CC#CC1C=C(O)N1       CC#CC1CC(=O)N1     -31.6                   -31.7                   >99
CC#CC1CC(O)=N1       CC#CC1CC(=O)N1     -15.4                   -15.7                   >99